# Proton affinities (calculated, gas phase, 298.15 K, ±0.02 eV)

## FN1CCN(S)CC1

ion formed: atom; proton affinity (eV)
FN1CC[NH+](S)CC1: N; 9.034
F[NH+]1CCN(S)CC1: N; 8.907
FN1CCN([SH2+])CC1: S; 7.849

## NCN1CCN(F)CC1

NC[NH+]1CCN(F)CC1: N; 9.837
[NH3+]CN1CCN(F)CC1: N; 9.404
NCN1CC[NH+](F)CC1: N; 9.211

## NCN1CCN(S)CC1

NC[NH+]1CCN(S)CC1: N; 9.976
[NH3+]CN1CCN(S)CC1: N; 9.626
NCN1CCN([SH2+])CC1: S; 8.160

## NN1CCN(C=O)CC1

N[NH+]1CCN(C=O)CC1: N; 9.376
NN1CCN(C=[OH+])CC1: O; 9.264
[NH3+]N1CCN(C=O)CC1: N; 9.114

## NN1CCN(CO)CC1

N[NH+]1CCN(CO)CC1: N; 9.843
NN1CC[NH+](CO)CC1: N; 9.786

## NN1CCN(F)CC1

N[NH+]1CCN(F)CC1: N; 9.434
[NH3+]N1CCN(F)CC1: N; 9.151
NN1CC[NH+](F)CC1: N; 9.034

## NN1CCN(S)CC1

N[NH+]1CCN(S)CC1: N; 9.573
NN1CC[NH+](S)CC1: N; 9.301
NN1CCN([SH2+])CC1: S; 8.241

## NN1CCNCC1

N[NH+]1CCNCC1: N; 9.765
NN1CC[NH2+]CC1: N; 9.734
[NH3+]N1CCNCC1: N; 9.470

## O=CN1CCN(F)CC1

[OH+]=CN1CCN(F)CC1: O; 9.064
O=CN1CC[NH+](F)CC1: N; 8.716

## O=CN1CCN(S)CC1

[OH+]=CN1CCN(S)CC1: O; 9.182
O=CN1CC[NH+](S)CC1: N; 9.008
O=CN1CCN([SH2+])CC1: S; 8.055

## ON1CCN(O)CC1

ON1CC[NH+](O)CC1: N; 9.353

## SN1CCN(Cl)CC1

S[NH+]1CCN(Cl)CC1: N; 9.121
SN1CC[NH+](Cl)CC1: N; 9.106
[SH2+]N1CCN(Cl)CC1: S; 8.063